**Geometry (calculated, gas phase, Å, at the energy minimum)**

21
C5H9NO5S
O 2.60 -0.77 -1.06
H -1.34 -2.34 -2.72
H 0.47 1.44 -0.89
H -2.49 0.73 2.46
O 0.10 -0.53 -0.39
C 0.86 0.63 -0.27
H -1.03 -0.14 2.97
O -1.18 2.45 0.54
H -0.36 -2.93 -1.35
C -0.26 -0.84 -1.68
H 1.19 0.17 1.81
N 2.27 0.37 -0.79
H 1.75 1.77 1.27
C -1.01 -2.13 -1.71
C 0.97 1.03 1.18
H -1.60 -0.26 1.27
C -1.51 0.38 2.15
O 0.02 -0.15 -2.61
H -1.87 -2.08 -1.04
S -0.56 1.85 1.75
O 2.98 1.36 -0.88
SMILES: CC(=O)O[C@@H](C[S@](C)=O)[N+](=O)[O-]

31
C15H13F3
H 0.39 1.13 -3.31
H -1.35 1.15 -1.52
H -0.68 3.10 2.63
H 1.07 -1.16 -2.88
C -0.23 2.27 2.10
C 0.22 -1.61 -2.38
C 1.31 0.41 2.06
H 1.64 0.87 -2.09
C -0.02 -2.97 -2.55
H -1.30 -4.62 -2.06
H -1.34 2.60 0.30
C -1.71 -1.44 -0.97
F 2.42 1.56 4.37
C 1.11 1.75 4.16
C -1.96 -2.80 -1.14
C -1.11 -3.57 -1.93
C -0.02 0.92 0.10
F 0.46 0.92 5.00
C -0.62 -0.83 -1.59
C -0.39 0.65 -1.34
C 0.94 0.14 0.75
C -0.59 1.98 0.79
H -2.37 -0.85 -0.35
H 0.70 2.36 -2.08
H 2.05 -0.20 2.55
C 0.65 1.28 -2.27
H 1.38 -0.71 0.23
H 0.64 -3.56 -3.17
C 0.73 1.48 2.73
F 0.82 2.99 4.53
H -2.81 -3.25 -0.65
SMILES: C[C@@H](c1ccccc1)c1ccc(C(F)(F)F)cc1

24
C8H10N2O3S
N -0.03 0.76 -1.15
C -1.30 -2.61 1.69
O 2.40 -0.80 -0.53
C 0.70 -1.89 0.54
H -3.36 -0.95 2.06
H -0.29 2.80 -1.10
H -2.26 0.43 2.23
S 0.17 -3.35 1.25
C 0.28 2.08 -1.68
C -0.05 0.56 0.19
C -2.55 -0.39 1.58
H -2.06 -3.18 2.21
H 2.34 1.68 -2.18
H -0.09 2.11 -2.71
H 2.11 2.39 -0.59
H -2.93 0.04 0.66
N 2.01 -1.86 -0.04
O -0.06 1.45 1.01
C -1.39 -1.29 1.31
H 0.20 -0.03 -1.72
O 2.66 -2.90 -0.00
C -0.21 -0.87 0.63
C 1.76 2.41 -1.62
H 1.95 3.39 -2.04
SMILES: CCNC(=O)c1c(C)csc1[N+](=O)[O-]

30
C13H13NO3
C -3.42 -0.11 1.71
N -4.25 1.29 3.54
H 4.88 -2.07 -2.24
C 1.04 -0.34 -1.92
C 3.57 -0.39 -1.95
C 4.86 -1.13 -1.69
H 1.33 1.60 -0.59
H -2.06 2.70 3.03
C 0.78 0.71 -0.87
H 2.30 -2.02 -2.43
O -4.07 2.28 4.24
H -0.35 2.21 1.29
H -1.08 -1.04 -2.18
H 0.99 0.04 -2.94
H 4.92 -1.38 -0.63
H 5.71 -0.51 -1.96
C -1.21 1.56 1.41
H -4.29 -0.74 1.85
C -3.25 1.00 2.51
C -2.47 -0.38 0.74
H 2.32 -1.60 -0.73
C -0.28 -1.01 -1.44
O 3.56 0.77 -2.29
C -2.16 1.85 2.38
O -5.21 0.54 3.64
C -0.36 0.14 -0.44
C 2.29 -1.17 -1.74
H -0.16 -2.00 -1.00
H -2.58 -1.25 0.10
C -1.35 0.45 0.58
SMILES: CC(=O)C[C@@H]1C=C(c2ccc([N+](=O)[O-])cc2)C1